Calculated isomers (gas phase, 298.15 K)

**C11H11NO3 (±0.2 kcal/mol)**

{"isomer": "Nc1ccc(/C=C\\[C@@H](C=O)C(=O)O)cc1", "delta_h_relative_to_the_lowest_isomer_listed_kcal_per_mol": 1.7}
{"isomer": "Nc1ccc(/C=C/[C@@H](C=O)C(=O)O)cc1", "delta_h_relative_to_the_lowest_isomer_listed_kcal_per_mol": 0.0}

**C3H6ClF (±0.2 kcal/mol)**

{"isomer": "CC[C@@H](F)Cl", "delta_h_relative_to_the_lowest_isomer_listed_kcal_per_mol": 0.1}
{"isomer": "C[C@@H](Cl)CF", "delta_h_relative_to_the_lowest_isomer_listed_kcal_per_mol": 1.3}
{"isomer": "FCCCCl", "delta_h_relative_to_the_lowest_isomer_listed_kcal_per_mol": 3.1}
{"isomer": "C[C@@H](F)CCl", "delta_h_relative_to_the_lowest_isomer_listed_kcal_per_mol": 0.0}

**C9H7F3O4 (±0.7 kcal/mol)**

{"isomer": "O=C(/C=C/c1ccco1)OCOC(F)(F)F", "delta_h_relative_to_the_lowest_isomer_listed_kcal_per_mol": 6.6}
{"isomer": "O=C1OC[C@@H](OC(F)(F)F)[C@@H]1c1ccco1", "delta_h_relative_to_the_lowest_isomer_listed_kcal_per_mol": 0.0}
{"isomer": "O=C(/C=C/OC(F)(F)F)OCc1ccco1", "delta_h_relative_to_the_lowest_isomer_listed_kcal_per_mol": 13.7}
{"isomer": "CC(=O)Oc1cc(C(F)(F)F)oc1C(C)=O", "delta_h_relative_to_the_lowest_isomer_listed_kcal_per_mol": 0.8}
{"isomer": "O=C(/C=C/[C@@H](O)OC(F)(F)F)c1ccco1", "delta_h_relative_to_the_lowest_isomer_listed_kcal_per_mol": 17.1}